# Conformers of OC[C@@H]1C[C@@]2(/C=N\O)CCCC[C@]2(/N=N/c2ccncn2)S1 (computed, isolated molecules, atoms numbered as in the SMILES, hydrogens last, ±0.4 kJ/mol)

{"conformer": "1", "shape": "H23-O1-C2-C3 -74°; O1-C2-C3-C4 176°; C4-C5-C6-N7 67°; C6-N7-O8-H30 -180°; C12-C13-N14-N15 -28°; C4 on C5 equatorial; C6 on C5 axial; N14 on C13 axial; S22 on C13 equatorial", "delta_e_kj_per_mol": 0.0}
{"conformer": "2", "shape": "H23-O1-C2-C3 54°; O1-C2-C3-C4 53°; C4-C5-C6-N7 64°; C6-N7-O8-H30 -175°; C12-C13-N14-N15 -133°; C4 on C5 equatorial; C6 on C5 axial; N14 on C13 axial; S22 on C13 equatorial", "delta_e_kj_per_mol": 6.3}
{"conformer": "3", "shape": "H23-O1-C2-C3 -166°; O1-C2-C3-C4 -180°; C4-C5-C6-N7 63°; C6-N7-O8-H30 180°; C12-C13-N14-N15 -112°; C4 on C5 equatorial; C6 on C5 axial; N14 on C13 axial; S22 on C13 equatorial", "delta_e_kj_per_mol": 12.0}